Calculated molecules in contact (gas phase, best geometry found, against the relaxed molecules far apart, from a machine-learned potential, ±0.004 eV):

pair                          energy gained on contact (eV)  closest contact
C[C@@](N)(O)CF with C         0.058                          H···H 2.40 Å
OCCCP with S                  0.142                          O···H 2.19 Å
CC#N with CCl                 0.173                          N···H 2.47 Å
C[C@@H](S)Br with CCl         0.174                          H···Cl 2.80 Å
CCCC(F)F with Cc1ccccc1       0.192                          F···H 2.64 Å
CNC with CC#N                 0.207                          N···H 2.39 Å
C=C[C@@H]1C[C@@H]1S with CSC  0.208                          H···S 2.57 Å
C[SiH2]S(C)(=O)=O with CSC    0.252                          O···H 2.44 Å
C/N=C/CC=O with COC           0.253                          H···H 2.65 Å
CBr with CS(C)=O              0.258                          H···O 2.18 Å
COCS with Br                  0.261                          O···H 1.83 Å
[SH-] with [SiH4]             0.364                          S···Si 2.84 Å